Tautomers, computed (isolated molecules, 298.15 K, ±0.3 to 0.8 kcal/mol)

tautomer A: tautomer B | ΔH (A to B) (kcal/mol) | ΔG (A to B) (kcal/mol)
N=c1cc(C(F)(F)F)o[nH]1: Nc1cc(C(F)(F)F)on1 | -20.4 | -20.5
N=c1cc(CO)o[nH]1: Nc1cc(CO)on1 | -19.3 | -19.6
N=C1CC(Cl)=NO1: Nc1cc(Cl)no1 | -9.2 | -9.2
N=c1cc(Cl)[nH]o1: Nc1cc(Cl)no1 | -19.2 | -19.4
N=c1cc(F)o[nH]1: Nc1cc(F)on1 | -18.4 | -18.5
N=c1cc(O)o[nH]1: Nc1cc(O)on1 | -18.1 | -18.2
Nc1cc(=O)o[nH]1: Nc1cc(O)on1 | 1.8 | 1.6
NC1=NOC(=O)C1: Nc1cc(O)on1 | 7.1 | 7.2
N=C1CC(=O)ON1: Nc1cc(O)on1 | -3.9 | -3.9
Nc1cc(=S)o[nH]1: Nc1cc(S)on1 | -8.1 | -9.3
NC1=NOC(=S)C1: Nc1cc(S)on1 | -3.9 | -4.9
N=C1CC(=S)ON1: Nc1cc(S)on1 | -15.7 | -16.7
N=C1C=CC(c2cc(-c3ccccc3)no2)=CC1: Nc1ccc(-c2cc(-c3ccccc3)no2)cc1 | -27.6 | -27.2
N=C1C=CC(=C2C=C(c3ccccc3)NO2)C=C1: Nc1ccc(-c2cc(-c3ccccc3)no2)cc1 | -40.3 | -40.5
N=C1C=CC(c2cc(-c3cccs3)no2)=CC1: Nc1ccc(-c2cc(-c3cccs3)no2)cc1 | -27.7 | -27.3
N=C1C=CC(=C2C=C(c3cccs3)NO2)C=C1: Nc1ccc(-c2cc(-c3cccs3)no2)cc1 | -40.5 | -40.6
N=C1C=CC(c2cc(N)on2)=CC1: Nc1ccc(-c2cc(N)on2)cc1 | -26.3 | -25.9
N=C1C=CC(C2=NOC(=N)C2)=CC1: Nc1ccc(-c2cc(N)on2)cc1 | -34.0 | -33.6
N=C1C=CC(=C2C=C(N)ON2)C=C1: Nc1ccc(-c2cc(N)on2)cc1 | -39.0 | -39.1
N=C1C=CC(=C2CC(=N)ON2)C=C1: Nc1ccc(-c2cc(N)on2)cc1 | -41.1 | -41.0
N=C1C=CC(=C2C=C([N+](=O)[O-])NO2)C=C1: Nc1ccc(-c2cc([N+](=O)[O-])no2)cc1 | -41.6 | -41.8
N=C1C=CC(=C2CC([N+](=O)[O-])=NO2)C=C1: Nc1ccc(-c2cc([N+](=O)[O-])no2)cc1 | -37.0 | -36.9
N=C1C=CC(c2cc([N+](=O)[O-])no2)=CC1: Nc1ccc(-c2cc([N+](=O)[O-])no2)cc1 | -28.8 | -28.3
N=C1C=CC(c2cc([SiH3])no2)=CC1: Nc1ccc(-c2cc([SiH3])no2)cc1 | -27.7 | -27.3
N=C1C=CC(=C2C=C([SiH3])NO2)C=C1: Nc1ccc(-c2cc([SiH3])no2)cc1 | -40.6 | -41.0
N=C1C=CC(=C2C=CON2)C=C1: Nc1ccc(-c2ccon2)cc1 | -41.4 | -41.4